## Conformers (calculated, gas phase, atoms numbered as in the SMILES, hydrogens last, from a machine-learned potential, ±0.004 eV)

### CCO/C=C/NCn1nnc(CC=O)n1

conformer	shape	energy above the lowest (eV)
1	C1-C2-O3-C4 179°; C2-O3-C4-C5 4°; C4-C5-N6-C7 117°; C5-N6-C7-N8 -58°; N6-C7-N8-N9 108°	0.000
2	C1-C2-O3-C4 -178°; C2-O3-C4-C5 -5°; C4-C5-N6-C7 -120°; C5-N6-C7-N8 58°; N6-C7-N8-N9 -110°	0.008
3	C1-C2-O3-C4 178°; C2-O3-C4-C5 4°; C4-C5-N6-C7 119°; C5-N6-C7-N8 -59°; N6-C7-N8-N9 -72°	0.026
4	C1-C2-O3-C4 180°; C2-O3-C4-C5 1°; C4-C5-N6-C7 7°; C5-N6-C7-N8 64°; N6-C7-N8-N9 -124°	0.049
5	C1-C2-O3-C4 -177°; C2-O3-C4-C5 -146°; C4-C5-N6-C7 -11°; C5-N6-C7-N8 -63°; N6-C7-N8-N9 118°	0.064

### CCO/C=C\NCn1nnc(CC=O)n1

conformer	shape	energy above the lowest (eV)
1	C1-C2-O3-C4 176°; C2-O3-C4-C5 -150°; C4-C5-N6-C7 127°; C5-N6-C7-N8 -60°; N6-C7-N8-N9 109°	0.000
2	C1-C2-O3-C4 -176°; C2-O3-C4-C5 -158°; C4-C5-N6-C7 143°; C5-N6-C7-N8 -61°; N6-C7-N8-N9 106°	0.041
3	C1-C2-O3-C4 -178°; C2-O3-C4-C5 -154°; C4-C5-N6-C7 142°; C5-N6-C7-N8 -62°; N6-C7-N8-N9 107°	0.051
4	C1-C2-O3-C4 -176°; C2-O3-C4-C5 -155°; C4-C5-N6-C7 141°; C5-N6-C7-N8 -64°; N6-C7-N8-N9 -85°	0.058
5	C1-C2-O3-C4 178°; C2-O3-C4-C5 146°; C4-C5-N6-C7 -25°; C5-N6-C7-N8 -58°; N6-C7-N8-N9 -44°	0.064

### CCO/C=C/c1c(C(C)=O)nnc(NNC=O)c1S(N)(=O)=O

conformer	shape	energy above the lowest (eV)
1	C1-C2-O3-C4 178°; C2-O3-C4-C5 4°; C4-C5-C6-C7 47°; C6-C7-C8-C9 -148°; N12-C13-N14-N15 -44°; hydrogen bond N14-H···O21 1.83 Å; hydrogen bond N20-H···O17 2.03 Å	0.000
2	C1-C2-O3-C4 -177°; C2-O3-C4-C5 -3°; C4-C5-C6-C7 -117°; C6-C7-C8-C9 166°; N12-C13-N14-N15 -21°; hydrogen bond N14-H···O21 1.87 Å	0.153
3	C1-C2-O3-C4 -79°; C2-O3-C4-C5 -2°; C4-C5-C6-C7 -127°; C6-C7-C8-C9 174°; N12-C13-N14-N15 146°; hydrogen bond N15-H···O21 2.25 Å	0.162
4	C1-C2-O3-C4 -174°; C2-O3-C4-C5 -170°; C4-C5-C6-C7 -118°; C6-C7-C8-C9 169°; N12-C13-N14-N15 -20°; hydrogen bond N14-H···O22 1.88 Å	0.220
5	C1-C2-O3-C4 -174°; C2-O3-C4-C5 -168°; C4-C5-C6-C7 -116°; C6-C7-C8-C9 163°; N12-C13-N14-N15 23°; hydrogen bond N14-H···O21 1.94 Å	0.261

### CCO/C=C/c1occc1CCN

conformer	shape	energy above the lowest (eV)
1	C1-C2-O3-C4 -179°; C2-O3-C4-C5 0°; C4-C5-C6-O7 -2°; C9-C10-C11-C12 -85°; C10-C11-C12-N13 -65°	0.000
2	C1-C2-O3-C4 180°; C2-O3-C4-C5 0°; C4-C5-C6-O7 -2°; C9-C10-C11-C12 85°; C10-C11-C12-N13 178°	0.069
3	C1-C2-O3-C4 -179°; C2-O3-C4-C5 -175°; C4-C5-C6-O7 -1°; C9-C10-C11-C12 -83°; C10-C11-C12-N13 -66°	0.092
4	C1-C2-O3-C4 -75°; C2-O3-C4-C5 166°; C4-C5-C6-O7 3°; C9-C10-C11-C12 82°; C10-C11-C12-N13 65°	0.100
5	C1-C2-O3-C4 -80°; C2-O3-C4-C5 -1°; C4-C5-C6-O7 0°; C9-C10-C11-C12 95°; C10-C11-C12-N13 -60°	0.116

### CCO/C=C\c1occc1CCN

conformer	shape	energy above the lowest (eV)
1	C1-C2-O3-C4 177°; C2-O3-C4-C5 -168°; C4-C5-C6-O7 -159°; C9-C10-C11-C12 -113°; C10-C11-C12-N13 -177°	0.000
2	C1-C2-O3-C4 -177°; C2-O3-C4-C5 -176°; C4-C5-C6-O7 -2°; C9-C10-C11-C12 -81°; C10-C11-C12-N13 -66°	0.000
3	C1-C2-O3-C4 -77°; C2-O3-C4-C5 163°; C4-C5-C6-O7 -150°; C9-C10-C11-C12 65°; C10-C11-C12-N13 56°	0.012
4	C1-C2-O3-C4 77°; C2-O3-C4-C5 -168°; C4-C5-C6-O7 -3°; C9-C10-C11-C12 -81°; C10-C11-C12-N13 -66°	0.013
5	C1-C2-O3-C4 77°; C2-O3-C4-C5 -160°; C4-C5-C6-O7 143°; C9-C10-C11-C12 62°; C10-C11-C12-N13 61°	0.039

### CCOC/C(=C/c1nc(N)co1)c1ccc(CCO)s1

conformer	shape	energy above the lowest (eV)
1	C1-C2-O3-C4 70°; C2-O3-C4-C5 162°; O3-C4-C5-C6 117°; C5-C6-C7-N8 -2°; N8-C9-N10-H29 31°; hydrogen bond N10-H···O19 2.07 Å	0.000
2	C1-C2-O3-C4 178°; C2-O3-C4-C5 65°; O3-C4-C5-C6 -127°; C5-C6-C7-N8 -171°; N8-C9-N10-H29 153°	0.023
3	C1-C2-O3-C4 177°; C2-O3-C4-C5 70°; O3-C4-C5-C6 -113°; C5-C6-C7-N8 158°; N8-C9-N10-H29 -26°	0.036
4	C1-C2-O3-C4 179°; C2-O3-C4-C5 172°; O3-C4-C5-C6 114°; C5-C6-C7-N8 -172°; N8-C9-N10-H29 -154°	0.065
5	C1-C2-O3-C4 83°; C2-O3-C4-C5 -160°; O3-C4-C5-C6 -113°; C5-C6-C7-N8 173°; N8-C9-N10-H29 151°	0.104